One bond to hydrogen stretched or pressed, computed positions (Å) and forces (eV/Å, ±0.009). Atoms in the order of the SMILES, hydrogens last

| molecule | bond | relaxed length (Å) | length (Å) | force on H, away from its neighbour (eV/Å) | energy above the relaxed shape (eV) |
| --- | --- | --- | --- | --- | --- |
| COCC/N=C(/CC(N)=O)OC | C3–H17 | 1.10 | 1.01 | 3.56 | 0.14 |
| NC(=O)c1ncccc1[SiH3] | N1–H11 | 1.01 | 0.88 | 8.30 | 0.44 |

**COCC/N=C(/CC(N)=O)OC**

| atom | x (Å) | y (Å) | z (Å) | Fx (eV/Å) | Fy (eV/Å) | Fz (eV/Å) |
| --- | --- | --- | --- | --- | --- | --- |
| C1 | -0.95 | 1.57 | 1.78 | -0.01 | -0.02 | 0.00 |
| O2 | -1.25 | 1.64 | 0.39 | 0.12 | 0.02 | -0.04 |
| C3 | -2.40 | 0.89 | 0.03 | 2.41 | -0.62 | -2.18 |
| C4 | -2.13 | -0.60 | -0.05 | 0.04 | -0.01 | -0.10 |
| N5 | -1.09 | -0.80 | -1.04 | -0.01 | -0.01 | 0.00 |
| C6 | 0.09 | -1.06 | -0.65 | 0.02 | -0.01 | 0.00 |
| C7 | 1.21 | -1.03 | -1.65 | 0.00 | 0.00 | 0.03 |
| C8 | 2.05 | 0.25 | -1.57 | -0.01 | 0.01 | 0.01 |
| N9 | 1.41 | 1.34 | -1.08 | -0.05 | -0.02 | 0.01 |
| O10 | 3.20 | 0.26 | -1.94 | 0.02 | 0.00 | -0.01 |
| O11 | 0.38 | -1.28 | 0.66 | 0.01 | 0.00 | 0.01 |
| C12 | 1.72 | -1.62 | 1.02 | 0.00 | 0.00 | -0.02 |
| H13 | -0.70 | 0.55 | 2.08 | 0.00 | 0.01 | -0.01 |
| H14 | -1.80 | 1.93 | 2.37 | 0.00 | 0.00 | 0.01 |
| H15 | -0.10 | 2.21 | 1.95 | 0.00 | 0.01 | 0.01 |
| H16 | -2.69 | 1.26 | -0.95 | 0.05 | -0.03 | -0.05 |
| H17 | -3.15 | 1.08 | 0.68 | -2.62 | 0.65 | 2.32 |
| H18 | -1.88 | -1.01 | 0.93 | 0.00 | 0.00 | 0.02 |
| H19 | -3.04 | -1.09 | -0.40 | 0.00 | 0.00 | 0.01 |
| H20 | 0.76 | -1.07 | -2.63 | 0.00 | 0.00 | -0.01 |
| H21 | 1.90 | -1.86 | -1.55 | 0.00 | 0.00 | 0.00 |
| H22 | 1.92 | 2.20 | -1.09 | 0.01 | 0.02 | 0.00 |
| H23 | 0.44 | 1.34 | -0.79 | 0.03 | 0.00 | 0.00 |
| H24 | 1.71 | -1.69 | 2.11 | 0.00 | 0.00 | 0.02 |
| H25 | 2.43 | -0.85 | 0.72 | -0.01 | 0.00 | 0.00 |
| H26 | 2.00 | -2.58 | 0.61 | 0.00 | 0.01 | 0.00 |

**NC(=O)c1ncccc1[SiH3]**

| atom | x (Å) | y (Å) | z (Å) | Fx (eV/Å) | Fy (eV/Å) | Fz (eV/Å) |
| --- | --- | --- | --- | --- | --- | --- |
| N1 | 2.39 | -1.68 | -0.16 | -2.02 | -3.36 | 7.14 |
| C2 | 1.27 | -1.26 | 0.46 | -0.07 | -0.05 | 0.15 |
| O3 | 0.87 | -1.70 | 1.53 | 0.01 | 0.02 | -0.05 |
| C4 | 0.50 | -0.20 | -0.25 | -0.01 | 0.02 | 0.00 |
| N5 | 1.00 | 0.23 | -1.41 | 0.03 | -0.02 | 0.01 |
| C6 | 0.31 | 1.19 | -2.05 | 0.00 | -0.02 | 0.02 |
| C7 | -0.87 | 1.73 | -1.55 | -0.02 | -0.01 | 0.03 |
| C8 | -1.36 | 1.26 | -0.35 | 0.05 | -0.01 | -0.04 |
| C9 | -0.67 | 0.26 | 0.35 | -0.02 | 0.01 | 0.01 |
| Si10 | -1.33 | -0.40 | 1.99 | -0.01 | 0.01 | 0.01 |
| H11 | 2.61 | -1.31 | -0.93 | 2.13 | 3.37 | -7.28 |
| H12 | 2.95 | -2.39 | 0.27 | -0.05 | 0.03 | 0.01 |
| H13 | 0.73 | 1.53 | -2.99 | 0.01 | 0.01 | -0.01 |
| H14 | -1.38 | 2.50 | -2.11 | 0.00 | 0.00 | 0.00 |
| H15 | -2.28 | 1.66 | 0.06 | -0.03 | 0.01 | 0.01 |
| H16 | -2.58 | 0.40 | 2.15 | 0.01 | 0.00 | 0.00 |
| H17 | -1.73 | -1.81 | 1.94 | -0.01 | -0.01 | 0.00 |
| H18 | -0.47 | -0.07 | 3.14 | 0.00 | 0.00 | 0.00 |